## Isomers (calculated, gas phase, 298.15 K)

### C7H12OS (±0.19 kcal/mol)

isomer: relative enthalpy (kcal/mol)
C[S@](=O)/C=C/CC1CC1: 0.0
C[S@](=O)/C=C\CC1CC1: 2.6

### C4H5F3N4O2 (±0.6 kcal/mol)

OC[C@H](O)n1nnc(C(F)(F)F)n1: 0.0
OCCn1nnnc1OC(F)(F)F: 5.7

### C8H8N2S (±0.2 kcal/mol)

S/N=C/C=C/c1ccncc1: 0.0
S/N=C\C=C\c1ccncc1: 1.2
S/N=C/C=C\c1ccncc1: 2.9
S/N=C\C=C/c1ccncc1: 3.9

### C10H20N2O (±0.6 kcal/mol)

CC(C)(C)C1CCN(C(N)=O)CC1: 0.0
CC(C)(C)[C@H]1CCC[C@@H](C(N)=O)N1: 2.1
CC(=O)N[C@H]1CCC[C@@H](C(C)C)N1: 4.6
CC(C)(C)N1CCC(C(N)=O)CC1: 11.1
CC(=O)NC1CCN(C(C)C)CC1: 13.0
CC(C)(C)CNC(=O)NCC1CC1: 22.8
C=CCNC(=O)[C@H](CN)C(C)(C)C: 25.8
CO/C(CN(C)C)=N/CC1CCC1: 68.2

### C5H9ClO2S (±0.19 kcal/mol)

CS(=O)(=O)[C@H]1CC[C@@H]1Cl: 0.0
CS(=O)(=O)[C@H]1CC[C@H]1Cl: 3.1

### C17H32N4OS (±0.3 kcal/mol)

CC[C@H]1CNC[C@@H](Nc2nc(C(C)(C)C)cs2)[C@@H]1CNCCO: 0.0
CC[C@H]1CNC[C@H](Nc2nc(C(C)(C)C)cs2)[C@H]1CNCCO: 0.2
CC[C@H]1CNC[C@@H](Nc2nc(C(C)(C)C)cs2)[C@H]1CNCCO: 1.3
CC[C@H]1CNC[C@H](Nc2nc(C(C)(C)C)cs2)[C@@H]1CNCCO: 1.4

### C16H30N2O3S (±0.9 kcal/mol)

CC(C)[C@H]1C[C@H]([C@@H](C)CCN)CCN(C(=O)O)[C@H]2OCS[C@H]21: 0.0
CCO[C@H](O)C[C@@]1(SCC2CCCCC2)CNCN1C(C)=O: 6.4
C[C@H]([C@H]1C[C@@H](NC(=O)[C@H]2CCCSC2)OC[C@H]1CO)N(C)C: 12.8
O=S(=O)(COC1CCCCC1)N[C@H]1CCCC[C@@H]2CCN[C@@H]21: 18.9

### C11H12ClNO (±0.2 kcal/mol)

CC[C@H]1NC(=O)[C@@H]1c1ccc(Cl)cc1: 0.0
CC[C@H]1NC(=O)[C@H]1c1ccc(Cl)cc1: 0.3